Bond dissociation enthalpy by substituent, calculated (isolated molecules, 298.15 K, from a machine-learned potential, ±2 kJ/mol):

substituent: molecule | product | bond dissociation enthalpy (kJ/mol)
amino: NC1CCCC1=O | N[C]1CCCC1=O + [H] | 314
4-aminophenyl: Nc1ccc(C2CCCC2=O)cc1 | Nc1ccc([C]2CCCC2=O)cc1 + [H] | 323
4-fluorophenyl: O=C1CCCC1c1ccc(F)cc1 | O=C1CCC[C]1c1ccc(F)cc1 + [H] | 331
methoxy: COC1CCCC1=O | CO[C]1CCCC1=O + [H] | 337
methylthio: CSC1CCCC1=O | CS[C]1CCCC1=O + [H] | 342
carboxy: O=C(O)C1CCCC1=O | O=C(O)[C]1CCCC1=O + [H] | 363
acetoxy: CC(=O)OC1CCCC1=O | CC(=O)O[C]1CCCC1=O + [H] | 376
methoxycarbonyl: COC(=O)C1CCCC1=O | COC(=O)[C]1CCCC1=O + [H] | 379